Isomers of C8H14OS (computed, isolated molecules, 298.15 K, machine-learned potential, ±0.2 kcal/mol)

{"isomer": "CS[C@H]1C[C@@H](C)CCC1=O", "delta_h_relative_to_the_lowest_isomer_listed_kcal_per_mol": 2.0}
{"isomer": "CS[C@H]1C[C@H](C)CCC1=O", "delta_h_relative_to_the_lowest_isomer_listed_kcal_per_mol": 0.0}